Computed reaction energies (gas phase, 298.15 K, ±0.019 to 0.04 eV):

reaction,type,reaction enthalpy (eV)
CSc1nc(C(C)=O)cc(C(C)(C)Cl)n1 + Cl = CSc1nc(C(C)=O)cc(C(C)C)n1 + ClCl,reverse of the chlorination of a saturated carbon,1.291
CC(=O)c1cc(C(C)C)nc(S(C)=O)n1 + O = CSc1nc(C(C)=O)cc(C(C)C)n1 + OO,reverse of the oxidation of the sulfur atom with hydrogen peroxide,1.893
CCN=O + C[SiH3] = O=NCC[SiH3] + C,reverse of the exchange of groups with methane,0.001
O=NCC([SiH3])Cl + Cl = O=NCC[SiH3] + ClCl,reverse of the chlorination of a saturated carbon,1.114
NC12CCCCC1CCC2 + O=C(O)C1CCCCC1 = O=C(NC12CCCCC1CCC2)C1CCCCC1 + O,reverse of the hydrolysis of the C(=O)-N bond,-0.245
O=C(NC12CCCCC1CCC2Cl)C1CCCCC1 + Cl = O=C(NC12CCCCC1CCC2)C1CCCCC1 + ClCl,reverse of the chlorination of a saturated carbon,1.396
CS(=O)(=O)c1cccc(S(=O)(=O)NC(Cl)CN)c1 + Cl = CS(=O)(=O)c1cccc(S(=O)(=O)NCCN)c1 + ClCl,reverse of the chlorination of a saturated carbon,1.440
CS(=O)(=O)c1cc(Cl)cc(S(=O)(=O)NCCN)c1 + Cl = CS(=O)(=O)c1cccc(S(=O)(=O)NCCN)c1 + ClCl,reverse of the chlorination of the aromatic ring,1.274
Cc1ccc2c(C=O)c(Cl)[nH]c2c1 + Cl = Cc1ccc2c(C=O)c[nH]c2c1 + ClCl,reverse of the chlorination of the aromatic ring,1.164
Cc1cc(Cl)c2c(C=O)c[nH]c2c1 + Cl = Cc1ccc2c(C=O)c[nH]c2c1 + ClCl,reverse of the chlorination of the aromatic ring,1.193
CCC(F)(F)F + Cc1cccc(Cl)c1 = FC(F)(F)CCc1cccc(Cl)c1 + C,reverse of the exchange of groups with methane,-0.080
FC(F)(F)CC(Cl)c1cccc(Cl)c1 + Cl = FC(F)(F)CCc1cccc(Cl)c1 + ClCl,reverse of the chlorination of a saturated carbon,1.155
CN(CCN)C(O)CN = CN(C=CN)CCN + O,reverse of the addition of water to the C=C bond,0.427
CN(CCN)CC(N)Cl = CN(C=CN)CCN + Cl,reverse of the addition of hydrogen chloride to the C=C bond,0.522
ClCc1cccc2cc[nH]c12 + Cl = Cc1cccc2cc[nH]c12 + ClCl,reverse of the chlorination of a saturated carbon,1.229
Cc1ccc([N+](=O)[O-])c2cc[nH]c12 + O = Cc1cccc2cc[nH]c12 + O[N+](=O)[O-],reverse of the nitration of the aromatic ring with nitric acid,1.388